**Computed vibrations (isolated molecules, harmonic)**

C=CCC[SiH2]c1ccc(N)cc1, C10H15NSi:

Vibrational wavenumbers, cm⁻¹: 16, 42, 57, 93, 124, 135, 187, 242, 297, 308, 338, 375, 386, 405, 427, 505, 550, 602, 620, 643, 647, 673, 704, 728, 803, 828, 836, 842, 861, 922, 933, 938, 958, 959, 980, 1020, 1034, 1042, 1062, 1089, 1142, 1144, 1191, 1208, 1226, 1303, 1308, 1311, 1322, 1353, 1360, 1447, 1448, 1461, 1494, 1545, 1615, 1648, 1669, 1692, 2221, 2239, 3016, 3023, 3062, 3074, 3133, 3142, 3155, 3163, 3176, 3180, 3232, 3569, 3673
Zero-point energy: 587 kJ/mol
Entropy at 298.15 K (vibrations below 60 cm^-1 counted as 60): 476.7 J/(mol K)
Rotational constants (GHz): 1.362, 0.472, 0.406

CC(=O)C/C(C)=C\C=O, C7H10O2:

Vibrational wavenumbers, cm⁻¹: 42, 77, 118, 143, 153, 194, 244, 260, 297, 389, 415, 472, 489, 623, 743, 804, 832, 864, 907, 972, 1003, 1027, 1038, 1064, 1095, 1181, 1195, 1278, 1330, 1380, 1393, 1411, 1437, 1464, 1476, 1486, 1487, 1493, 1668, 1740, 1777, 2950, 3030, 3034, 3044, 3094, 3116, 3119, 3136, 3165, 3171
Zero-point energy: 409 kJ/mol
Entropy at 298.15 K (vibrations below 60 cm^-1 counted as 60): 414.2 J/(mol K)
Rotational constants (GHz): 1.937, 1.525, 1.016

Cc1cnoc1Sc1c(C(=O)O)cncc1C(F)F, C11H8F2N2O3S:

Vibrational wavenumbers, cm⁻¹: 21, 31, 46, 52, 72, 83, 104, 140, 161, 170, 183, 230, 233, 283, 295, 306, 353, 377, 396, 462, 498, 512, 551, 561, 598, 605, 638, 662, 665, 681, 719, 756, 792, 802, 898, 920, 924, 941, 954, 999, 1006, 1070, 1091, 1102, 1132, 1137, 1172, 1180, 1193, 1212, 1250, 1259, 1304, 1379, 1387, 1389, 1404, 1430, 1448, 1474, 1487, 1493, 1505, 1607, 1612, 1654, 1801, 3048, 3107, 3118, 3140, 3203, 3211, 3242, 3772
Zero-point energy: 483 kJ/mol
Entropy at 298.15 K (vibrations below 60 cm^-1 counted as 60): 564.0 J/(mol K)
Rotational constants (GHz): 0.539, 0.277, 0.224